Reaction enthalpies from bond strengths (computed, isolated molecules, 298.15 K, bond dissociation enthalpies in kJ/mol, machine-learned potential, ±2 kJ/mol):

COCC(=N)Cc1ccc(N)cc1 + hydrogen sulfide, S → COCC(=N)S + Cc1ccc(N)cc1: ΔH 14.4 kJ/mol
  broken: C-C in COCC(=N)Cc1ccc(N)cc1 325.8, S-H in hydrogen sulfide, S 380.5
  formed: C-S in COCC(=N)S 322.4, C-H in Cc1ccc(N)cc1 369.5

O=C(Cc1ccccc1)C1CC1 + ammonia, N → aminocyclopropane, NC1CC1 + O=CCc1ccccc1: ΔH 77.0 kJ/mol
  broken: C-C in O=C(Cc1ccccc1)C1CC1 402.8, N-H in ammonia, N 448.6
  formed: C-N in aminocyclopropane, NC1CC1 400.2, C-H in O=CCc1ccccc1 374.2